# Electron affinities of radicals (calculated, gas phase, 298.15 K, ±0.02 eV)

radical	anion	electron affinity (eV)
[CH2]C(=O)c1c[nH]c(C(C)C)c1	[CH2-]C(=O)c1c[nH]c(C(C)C)c1	1.672
C=Cc1cccc(C(=O)[CH]C(C)=O)c1	C=Cc1cccc(C(=O)[CH-]C(C)=O)c1	3.017
[CH2]C(=O)CC(=O)c1cccc(C=C)c1	C=Cc1cccc(C(=O)CC([CH2-])=O)c1	2.395
[NH]c1ncccc1-c1ccccc1	[NH-]c1ncccc1-c1ccccc1	2.215